## Conformers (computed, gas phase, atoms numbered as in the SMILES, hydrogens last, ±0.1 kcal/mol)

### C[C@@H](Nc1cccc(Cl)c1)[N+](=O)[O-]

conformer  shape                                                    relative energy (kcal/mol)
1          C1-C2-N3-C4 -179°; C2-N3-C4-C5 13°; C1-C2-N11-O12 92°    0.00
2          C1-C2-N3-C4 -178°; C2-N3-C4-C5 -168°; C1-C2-N11-O12 92°  0.13
3          C1-C2-N3-C4 -70°; C2-N3-C4-C5 160°; C1-C2-N11-O12 92°    4.14

### CC(=O)N[C@@H]1CCC[C@H]1NS(=O)(=O)c1nccnc1S

conformer  shape                                                                                                                                 relative energy (kcal/mol)
1          C1-C2-N4-C5 176°; C2-N4-C5-C6 -157°; C8-C9-N10-S11 -105°; C9-N10-S11-O12 177°; N10-S11-C14-N15 87°; hydrogen bond N10-H···O3 1.98 Å   0.00
2          C1-C2-N4-C5 -180°; C2-N4-C5-C6 -161°; C8-C9-N10-S11 -90°; C9-N10-S11-O12 44°; N10-S11-C14-N15 -28°; hydrogen bond N10-H···O3 1.95 Å   0.22
3          C1-C2-N4-C5 175°; C2-N4-C5-C6 67°; C8-C9-N10-S11 -174°; C9-N10-S11-O12 169°; N10-S11-C14-N15 -110°                                    1.32
4          C1-C2-N4-C5 -172°; C2-N4-C5-C6 -76°; C8-C9-N10-S11 -133°; C9-N10-S11-O12 -179°; N10-S11-C14-N15 34°; hydrogen bond N4-H···O13 2.11 Å  1.35

### O=C(Oc1ccccc1)c1ccnc2ccccc12

conformer  shape                                                  relative energy (kcal/mol)
1          O1-C2-O3-C4 -2°; C2-O3-C4-C5 116°; O1-C2-C10-C11 159°  0.00
2          O1-C2-O3-C4 1°; C2-O3-C4-C5 71°; O1-C2-C10-C11 160°    0.15
3          O1-C2-O3-C4 2°; C2-O3-C4-C5 63°; O1-C2-C10-C11 33°     1.08
4          O1-C2-O3-C4 -1°; C2-O3-C4-C5 -58°; O1-C2-C10-C11 -26°  1.09

### C#C[C@@H]1C[C@@H]2CCCS[C@@H]21

conformer  shape                    relative energy (kcal/mol)
1          differs in other angles  0.00
2          differs in other angles  0.01
3          differs in other angles  0.72

### C#C[C@@H]1C[C@H]2CCCS[C@@H]21

conformer  shape                                      relative energy (kcal/mol)
1          C4 on C5 equatorial; C3 on C10 equatorial  0.00
2          differs in other angles                    2.98

### C#C[C@@H]1C[C@H]2CCCS[C@H]21

conformer  shape                            relative energy (kcal/mol)
1          C4 on C5 axial; C3 on C10 axial  0.00
2          differs in other angles          2.55
3          differs in other angles          3.42
4          differs in other angles          3.65